# Enthalpies of homolysis, calculated (gas phase, 298.15 K, from a machine-learned potential, ±1.9 kJ/mol)

## CC(=O)OCC(C)(C)S

{"bond": "C-H", "radicals_formed": "[CH2]C(C)(S)COC(C)=O + [H]", "enthalpy_of_homolysis_kj_per_mol": 422.4}
{"bond": "C-O", "radicals_formed": "C[C]=O + CC(C)(S)C[O]", "enthalpy_of_homolysis_kj_per_mol": 414.7}
{"bond": "C-H", "radicals_formed": "[CH2]C(=O)OCC(C)(C)S + [H]", "enthalpy_of_homolysis_kj_per_mol": 412.6}
{"bond": "C-H", "radicals_formed": "CC(=O)O[CH]C(C)(C)S + [H]", "enthalpy_of_homolysis_kj_per_mol": 406.7}
{"bond": "C-C", "radicals_formed": "[CH3] + CC(C)(S)CO[C]=O", "enthalpy_of_homolysis_kj_per_mol": 394.2}
{"bond": "C-O", "radicals_formed": "CC([O])=O + [CH2]C(C)(C)S", "enthalpy_of_homolysis_kj_per_mol": 369.4}
{"bond": "S-H", "radicals_formed": "CC(=O)OCC(C)(C)[S] + [H]", "enthalpy_of_homolysis_kj_per_mol": 369.3}
{"bond": "C-C", "radicals_formed": "[CH2]OC(C)=O + C[C](C)S", "enthalpy_of_homolysis_kj_per_mol": 348.8}
{"bond": "C-C", "radicals_formed": "C[C](S)COC(C)=O + [CH3]", "enthalpy_of_homolysis_kj_per_mol": 346.6}
{"bond": "C-S", "radicals_formed": "C[C](C)COC(C)=O + [SH]", "enthalpy_of_homolysis_kj_per_mol": 307.8}

## CC(=O)OCC(C)(C)[N+](=O)[O-]

{"bond": "C-H", "radicals_formed": "[CH2]C(C)(COC(C)=O)[N+](=O)[O-] + [H]", "enthalpy_of_homolysis_kj_per_mol": 431.1}
{"bond": "C-O", "radicals_formed": "C[C]=O + CC(C)(C[O])[N+](=O)[O-]", "enthalpy_of_homolysis_kj_per_mol": 417.8}
{"bond": "C-H", "radicals_formed": "[CH2]C(=O)OCC(C)(C)[N+](=O)[O-] + [H]", "enthalpy_of_homolysis_kj_per_mol": 412.7}
{"bond": "C-H", "radicals_formed": "CC(=O)O[CH]C(C)(C)[N+](=O)[O-] + [H]", "enthalpy_of_homolysis_kj_per_mol": 410.8}
{"bond": "C-C", "radicals_formed": "[CH3] + CC(C)(CO[C]=O)[N+](=O)[O-]", "enthalpy_of_homolysis_kj_per_mol": 400.3}
{"bond": "C-O", "radicals_formed": "CC([O])=O + [CH2]C(C)(C)[N+](=O)[O-]", "enthalpy_of_homolysis_kj_per_mol": 373.6}
{"bond": "C-C", "radicals_formed": "C[C](COC(C)=O)[N+](=O)[O-] + [CH3]", "enthalpy_of_homolysis_kj_per_mol": 363.2}
{"bond": "C-C", "radicals_formed": "[CH2]OC(C)=O + C[C](C)[N+](=O)[O-]", "enthalpy_of_homolysis_kj_per_mol": 345.8}
{"bond": "C-N", "radicals_formed": "C[C](C)COC(C)=O + O=[N+][O-]", "enthalpy_of_homolysis_kj_per_mol": 256.6}

## CC(=O)OCC(C)(C)c1ccccc1

{"bond": "C-H", "radicals_formed": "CC(=O)OCC(C)(C)c1cc[c]cc1 + [H]", "enthalpy_of_homolysis_kj_per_mol": 472.5}
{"bond": "C-H", "radicals_formed": "CC(=O)OCC(C)(C)c1c[c]ccc1 + [H]", "enthalpy_of_homolysis_kj_per_mol": 470.1}
{"bond": "C-H", "radicals_formed": "CC(=O)OCC(C)(C)c1[c]cccc1 + [H]", "enthalpy_of_homolysis_kj_per_mol": 465.6}
{"bond": "C-H", "radicals_formed": "[CH2]C(C)(COC(C)=O)c1ccccc1 + [H]", "enthalpy_of_homolysis_kj_per_mol": 427.8}
{"bond": "C-O", "radicals_formed": "C[C]=O + CC(C)(C[O])c1ccccc1", "enthalpy_of_homolysis_kj_per_mol": 415.6}
{"bond": "C-C", "radicals_formed": "C[C](C)COC(C)=O + [c]1ccccc1", "enthalpy_of_homolysis_kj_per_mol": 413.8}
{"bond": "C-H", "radicals_formed": "[CH2]C(=O)OCC(C)(C)c1ccccc1 + [H]", "enthalpy_of_homolysis_kj_per_mol": 413.3}
{"bond": "C-H", "radicals_formed": "CC(=O)O[CH]C(C)(C)c1ccccc1 + [H]", "enthalpy_of_homolysis_kj_per_mol": 411.9}
{"bond": "C-C", "radicals_formed": "[CH3] + CC(C)(CO[C]=O)c1ccccc1", "enthalpy_of_homolysis_kj_per_mol": 394.1}
{"bond": "C-O", "radicals_formed": "CC([O])=O + [CH2]C(C)(C)c1ccccc1", "enthalpy_of_homolysis_kj_per_mol": 376.2}
{"bond": "C-C", "radicals_formed": "C[C](COC(C)=O)c1ccccc1 + [CH3]", "enthalpy_of_homolysis_kj_per_mol": 322.7}
{"bond": "C-C", "radicals_formed": "[CH2]OC(C)=O + C[C](C)c1ccccc1", "enthalpy_of_homolysis_kj_per_mol": 317.6}

## CC(C)(Br)CC#N

{"bond": "C-C", "radicals_formed": "[CH2]C(C)(C)Br + [C]#N", "enthalpy_of_homolysis_kj_per_mol": 493.9}
{"bond": "C-H", "radicals_formed": "[CH2]C(C)(Br)CC#N + [H]", "enthalpy_of_homolysis_kj_per_mol": 420.8}
{"bond": "C-H", "radicals_formed": "CC(C)(Br)[CH]C#N + [H]", "enthalpy_of_homolysis_kj_per_mol": 388.5}
{"bond": "C-C", "radicals_formed": "[CH3] + C[C](Br)CC#N", "enthalpy_of_homolysis_kj_per_mol": 376.9}
{"bond": "C-C", "radicals_formed": "C[C](C)Br + [CH2]C#N", "enthalpy_of_homolysis_kj_per_mol": 338.3}
{"bond": "C-Br", "radicals_formed": "C[C](C)CC#N + [Br]", "enthalpy_of_homolysis_kj_per_mol": 293.8}

## CC(C)(Br)CC(=O)O

{"bond": "O-H", "radicals_formed": "CC(C)(Br)CC([O])=O + [H]", "enthalpy_of_homolysis_kj_per_mol": 461.3}
{"bond": "C-O", "radicals_formed": "CC(C)(Br)C[C]=O + [OH]", "enthalpy_of_homolysis_kj_per_mol": 455.5}
{"bond": "C-H", "radicals_formed": "[CH2]C(C)(Br)CC(=O)O + [H]", "enthalpy_of_homolysis_kj_per_mol": 418.7}
{"bond": "C-H", "radicals_formed": "CC(C)(Br)[CH]C(=O)O + [H]", "enthalpy_of_homolysis_kj_per_mol": 397.0}
{"bond": "C-C", "radicals_formed": "[CH2]C(C)(C)Br + O=[C]O", "enthalpy_of_homolysis_kj_per_mol": 374.4}
{"bond": "C-C", "radicals_formed": "[CH3] + C[C](Br)CC(=O)O", "enthalpy_of_homolysis_kj_per_mol": 372.4}
{"bond": "C-C", "radicals_formed": "C[C](C)Br + [CH2]C(=O)O", "enthalpy_of_homolysis_kj_per_mol": 347.8}
{"bond": "C-Br", "radicals_formed": "C[C](C)CC(=O)O + [Br]", "enthalpy_of_homolysis_kj_per_mol": 290.4}

## CC(C)(Br)CC(N)=O

{"bond": "N-H", "radicals_formed": "CC(C)(Br)CC([NH])=O + [H]", "enthalpy_of_homolysis_kj_per_mol": 471.2}
{"bond": "C-H", "radicals_formed": "[CH2]C(C)(Br)CC(N)=O + [H]", "enthalpy_of_homolysis_kj_per_mol": 417.3}
{"bond": "C-N", "radicals_formed": "CC(C)(Br)C[C]=O + [NH2]", "enthalpy_of_homolysis_kj_per_mol": 413.5}
{"bond": "C-H", "radicals_formed": "CC(C)(Br)[CH]C(N)=O + [H]", "enthalpy_of_homolysis_kj_per_mol": 401.2}
{"bond": "C-C", "radicals_formed": "[CH3] + C[C](Br)CC(N)=O", "enthalpy_of_homolysis_kj_per_mol": 367.4}
{"bond": "C-C", "radicals_formed": "[CH2]C(C)(C)Br + N[C]=O", "enthalpy_of_homolysis_kj_per_mol": 354.3}
{"bond": "C-C", "radicals_formed": "C[C](C)Br + [CH2]C(N)=O", "enthalpy_of_homolysis_kj_per_mol": 352.7}
{"bond": "C-Br", "radicals_formed": "C[C](C)CC(N)=O + [Br]", "enthalpy_of_homolysis_kj_per_mol": 294.7}

## CC(C)(Br)CC=O

{"bond": "C-H", "radicals_formed": "[CH2]C(C)(Br)CC=O + [H]", "enthalpy_of_homolysis_kj_per_mol": 418.2}
{"bond": "C-H", "radicals_formed": "CC(C)(Br)[CH]C=O + [H]", "enthalpy_of_homolysis_kj_per_mol": 386.3}
{"bond": "C-H", "radicals_formed": "CC(C)(Br)C[C]=O + [H]", "enthalpy_of_homolysis_kj_per_mol": 371.7}
{"bond": "C-C", "radicals_formed": "[CH3] + C[C](Br)CC=O", "enthalpy_of_homolysis_kj_per_mol": 368.6}
{"bond": "C-C", "radicals_formed": "[CH2]C(C)(C)Br + [CH]=O", "enthalpy_of_homolysis_kj_per_mol": 335.9}
{"bond": "C-C", "radicals_formed": "C[C](C)Br + [CH2]C=O", "enthalpy_of_homolysis_kj_per_mol": 334.5}
{"bond": "C-Br", "radicals_formed": "C[C](C)CC=O + [Br]", "enthalpy_of_homolysis_kj_per_mol": 290.0}

## CC(C)(Br)CCO

{"bond": "O-H", "radicals_formed": "CC(C)(Br)CC[O] + [H]", "enthalpy_of_homolysis_kj_per_mol": 437.3}
{"bond": "C-H", "radicals_formed": "[CH2]C(C)(Br)CCO + [H]", "enthalpy_of_homolysis_kj_per_mol": 419.8}
{"bond": "C-H", "radicals_formed": "CC(C)(Br)[CH]CO + [H]", "enthalpy_of_homolysis_kj_per_mol": 402.5}
{"bond": "C-O", "radicals_formed": "[CH2]CC(C)(C)Br + [OH]", "enthalpy_of_homolysis_kj_per_mol": 391.0}
{"bond": "C-H", "radicals_formed": "CC(C)(Br)C[CH]O + [H]", "enthalpy_of_homolysis_kj_per_mol": 389.6}
{"bond": "C-C", "radicals_formed": "C[C](C)Br + [CH2]CO", "enthalpy_of_homolysis_kj_per_mol": 365.6}
{"bond": "C-C", "radicals_formed": "[CH3] + C[C](Br)CCO", "enthalpy_of_homolysis_kj_per_mol": 364.2}
{"bond": "C-C", "radicals_formed": "[CH2]C(C)(C)Br + [CH2]O", "enthalpy_of_homolysis_kj_per_mol": 350.2}
{"bond": "C-Br", "radicals_formed": "C[C](C)CCO + [Br]", "enthalpy_of_homolysis_kj_per_mol": 295.7}